**Reaction energies (computed, gas phase, 298.15 K, machine-learned potential, ±0.6 kcal/mol)**

reaction: type, heat of reaction (kcal/mol)
CNC1CCCCCC1 + ClCl (chlorine) = CNC1CCCCCC1Cl + Cl (hydrogen chloride): chlorination of a saturated carbon, -32.6
CNC1CCCCCC1 + ClCl (chlorine) = CNC1CCCC(Cl)CC1 + Cl (hydrogen chloride): chlorination of a saturated carbon, -32.3